One bond to hydrogen stretched or pressed, calculated positions (Å) and forces (eV/Å, ±0.009). Atoms in the order of the SMILES, hydrogens last

| molecule | bond | relaxed length (Å) | length (Å) | force on H, away from its neighbour (eV/Å) | energy above the relaxed shape (eV) |
| --- | --- | --- | --- | --- | --- |
| Cc1cc(=O)cco1 | C7–H14 | 1.08 | 0.99 | 3.96 | 0.16 |
| O=[N+]([O-])c1ccc(NC(=S)NCl)cc1 | C13–H19 | 1.08 | 1.19 | -2.76 | 0.17 |

## Cc1cc(=O)cco1

atom x y z Fx Fy Fz
C1 -2.03 -0.01 -0.91 0.01 -0.01 0.00
C2 -0.67 0.00 -0.31 -0.03 -0.03 0.01
C3 0.36 0.79 -0.67 0.01 0.01 0.00
C4 1.66 0.72 -0.01 0.00 0.01 -0.01
O5 2.61 1.42 -0.32 0.01 0.01 0.00
C6 1.70 -0.27 1.06 -0.03 0.02 -0.04
C7 0.62 -1.01 1.35 0.21 2.68 -2.73
O8 -0.56 -0.91 0.70 -0.04 0.06 -0.08
H9 -2.77 0.23 -0.15 0.00 0.00 0.00
H10 -2.25 -1.00 -1.30 0.00 0.01 0.00
H11 -2.09 0.72 -1.71 0.00 0.00 0.00
H12 0.23 1.50 -1.48 0.01 -0.01 0.01
H13 2.61 -0.40 1.62 0.01 0.00 0.00
H14 0.58 -1.70 2.06 -0.16 -2.76 2.84

## O=[N+]([O-])c1ccc(NC(=S)NCl)cc1

atom x y z Fx Fy Fz
O1 -3.10 3.24 -0.39 0.02 -0.02 0.03
N2 -2.25 3.06 0.47 -0.02 0.03 -0.03
O3 -2.07 3.78 1.44 0.01 0.00 0.01
C4 -1.39 1.88 0.34 0.00 -0.04 -0.05
C5 -1.58 1.02 -0.73 -0.04 0.04 0.00
C6 -0.77 -0.10 -0.87 0.00 0.02 0.02
C7 0.24 -0.33 0.07 0.12 -0.07 0.08
N8 1.11 -1.43 0.04 0.01 0.00 -0.02
C9 1.34 -2.37 -0.89 -0.03 -0.01 -0.03
S10 0.62 -2.60 -2.36 0.01 0.00 0.02
N11 2.27 -3.33 -0.51 0.00 0.01 0.01
Cl12 3.55 -2.90 0.57 0.00 0.00 0.01
C13 0.41 0.55 1.15 1.83 -0.42 1.72
C14 -0.40 1.66 1.29 0.08 -0.01 0.09
H15 -2.36 1.23 -1.44 0.01 -0.01 0.01
H16 -0.91 -0.77 -1.69 0.00 -0.01 -0.01
H17 1.73 -1.48 0.85 -0.01 0.02 0.01
H18 2.65 -3.81 -1.31 0.01 0.00 -0.01
H19 1.27 0.34 1.95 -1.99 0.47 -1.86
H20 -0.28 2.35 2.11 0.00 0.01 0.01